Computed conformers (gas phase, atoms numbered as in the SMILES, hydrogens last, ±0.1 kcal/mol)

C=CCOC(=O)[C@@H](C)N:

conformer: shape | ΔE (kcal/mol)
1: C1-C2-C3-O4 116°; C2-C3-O4-C5 79°; C3-O4-C5-O6 1°; O4-C5-C7-C8 75°; C5-C7-N9-H19 60° | 0.00
2: C1-C2-C3-O4 -115°; C2-C3-O4-C5 -80°; C3-O4-C5-O6 1°; O4-C5-C7-C8 76°; C5-C7-N9-H19 -54° | 0.12
3: C1-C2-C3-O4 -117°; C2-C3-O4-C5 84°; C3-O4-C5-O6 5°; O4-C5-C7-C8 76°; C5-C7-N9-H19 61° | 0.23
4: C1-C2-C3-O4 -124°; C2-C3-O4-C5 -177°; C3-O4-C5-O6 1°; O4-C5-C7-C8 76°; C5-C7-N9-H19 -54° | 0.23
5: C1-C2-C3-O4 -1°; C2-C3-O4-C5 174°; C3-O4-C5-O6 1°; O4-C5-C7-C8 74°; C5-C7-N9-H19 -55° | 0.27

C=CCOC(=O)[C@@H](N)Br:

1: C1-C2-C3-O4 116°; C2-C3-O4-C5 -82°; C3-O4-C5-O6 -8°; O4-C5-C7-N8 152°; C5-C7-N8-H16 44° | 0.00
2: C1-C2-C3-O4 124°; C2-C3-O4-C5 180°; C3-O4-C5-O6 -3°; O4-C5-C7-N8 152°; C5-C7-N8-H16 45° | 0.22
3: C1-C2-C3-O4 3°; C2-C3-O4-C5 -179°; C3-O4-C5-O6 -3°; O4-C5-C7-N8 152°; C5-C7-N8-H16 45° | 0.26
4: C1-C2-C3-O4 -116°; C2-C3-O4-C5 87°; C3-O4-C5-O6 -2°; O4-C5-C7-N8 152°; C5-C7-N8-H16 44° | 0.35
5: C1-C2-C3-O4 -1°; C2-C3-O4-C5 90°; C3-O4-C5-O6 -2°; O4-C5-C7-N8 151°; C5-C7-N8-H16 44° | 0.54

17
C=CCOC(=O)[C@@H](N)Br conformer 1, 0.00 kcal/mol
C 2.8481 0.1383 -0.2957
C 1.9256 1.0939 -0.2135
C 0.7557 1.1659 -1.1362
O -0.4755 0.9819 -0.3950
C -0.8015 -0.2871 -0.1509
O -0.2477 -1.2563 -0.5983
C -1.9862 -0.3763 0.7821
N -2.7000 -1.5496 0.5518
Br -1.1235 -0.2400 2.6199
H 3.6884 0.1091 0.3820
H 2.7753 -0.6427 -1.0402
H 1.9874 1.8581 0.5512
H 0.6491 2.1515 -1.5802
H 0.8198 0.4101 -1.9149
H -2.6019 0.5132 0.7634
H -2.0891 -2.3472 0.4444
H -3.4241 -1.7228 1.2300

17
C=CCOC(=O)[C@@H](N)Br conformer 2, 0.22 kcal/mol
C -2.8318 1.9476 0.6879
C -1.9067 1.5924 -0.2000
C -0.4976 1.3008 0.1769
O -0.1861 -0.0271 -0.3024
C 1.0547 -0.4299 -0.0394
O 1.9034 0.2317 0.4982
C 1.2826 -1.8512 -0.4979
N 2.6253 -2.0488 -0.8138
Br 0.5946 -2.9576 1.0616
H -3.8402 2.1867 0.3847
H -2.5989 2.0125 1.7423
H -2.1511 1.5238 -1.2527
H 0.2019 1.9975 -0.2843
H -0.3532 1.3303 1.2554
H 0.6082 -2.1455 -1.2912
H 3.2392 -1.6539 -0.1149
H 2.8556 -3.0094 -1.0104

17
C=CCOC(=O)[C@@H](N)Br conformer 3, 0.26 kcal/mol
C -2.2277 -1.6747 -1.1020
C -1.5534 -0.8932 -1.9402
C -0.4257 0.0077 -1.5704
O -0.1329 -0.1465 -0.1750
C 0.8517 0.6284 0.2741
O 1.5136 1.3752 -0.3967
C 1.0463 0.4621 1.7627
N 2.3665 0.7328 2.1134
Br -0.3323 1.7314 2.5519
H -3.0353 -2.2948 -1.4604
H -1.9921 -1.7079 -0.0492
H -1.8113 -0.8726 -2.9923
H 0.4706 -0.2239 -2.1468
H -0.6741 1.0524 -1.7630
H 0.6955 -0.4956 2.1239
H 2.7156 1.5668 1.6622
H 2.5250 0.7521 3.1079

17
C=CCOC(=O)[C@@H](N)Br conformer 4, 0.35 kcal/mol
C 2.9495 0.2820 0.0812
C 2.0480 0.1173 1.0461
C 1.0268 -0.9701 1.0174
O -0.3085 -0.4160 0.9405
C -0.7520 -0.1707 -0.2913
O -0.1380 -0.3435 -1.3107
C -2.1704 0.3506 -0.2650
N -2.4089 1.1685 -1.3671
Br -3.2851 -1.3496 -0.2011
H 3.6886 1.0680 0.1290
H 2.9610 -0.3671 -0.7838
H 2.0257 0.7824 1.9006
H 1.1845 -1.6339 0.1712
H 1.0205 -1.5400 1.9427
H -2.4261 0.8153 0.6780
H -2.0413 0.7696 -2.2194
H -3.3743 1.4373 -1.4681